Electron affinities of radicals (computed, isolated molecules, 298.15 K, ±2 kJ/mol)

radical: anion | electron affinity (kJ/mol)
- CP(C)CC(C[O])C1CCC1: CP(C)CC(C[O-])C1CCC1 | 205.9
- CSC(C)C[O]: CSC(C)C[O-] | 205.9
- CSC(C[O])CC1CCC1: CSC(C[O-])CC1CCC1 | 208.8
- CP(C)CC(CN)C[O]: CP(C)CC(CN)C[O-] | 218.0
- CP(C)C(C[O])Cc1cccs1: CP(C)C(C[O-])Cc1cccs1 | 225.1
- CS(=O)(=O)[C](CO)Cc1ccc(Cl)cc1: CS(=O)(=O)[C-](CO)Cc1ccc(Cl)cc1 | 230.0
- CSC(C[O])CCCl: CSC(C[O-])CCCl | 231.1
- COc1ccc(CC(S)C[O])cc1: COc1ccc(CC(S)C[O-])cc1 | 235.1
- CS(=O)(=O)[C](CO)CO: CS(=O)(=O)[C-](CO)CO | 235.7
- CSC(C[O])CC(F)(F)F: CSC(C[O-])CC(F)(F)F | 239.6
- COc1ccc(CC([S])CO)cc1: COc1ccc(CC([S-])CO)cc1 | 250.8
- [CH2]S(=O)(=O)C(CO)CO: [CH2-]S(=O)(=O)C(CO)CO | 253.8
- [CH2]S(=O)(=O)C(CO)Cc1ccc(Cl)cc1: [CH2-]S(=O)(=O)C(CO)Cc1ccc(Cl)cc1 | 266.7
- [CH2]S(=O)(=O)C(CO)CBr: [CH2-]S(=O)(=O)C(CO)CBr | 281.6
- CS(=O)(=O)C(C[O])CBr: CS(=O)(=O)C(C[O-])CBr | 287.4
- CS(=O)(=O)C(C[O])Cc1ccc(Cl)cc1: CS(=O)(=O)C(C[O-])Cc1ccc(Cl)cc1 | 297.7
- CS(=O)(=O)C(C[O])CO: CS(=O)(=O)C(C[O-])CO | 310.1